Geometry (calculated, gas phase, Å, at the energy minimum)

12
C5H5NS
H 1.105 -0.917 -1.176
H -0.967 -1.076 1.063
C -0.676 -1.111 0.014
C -1.671 1.039 -0.784
C 0.829 -0.878 -0.122
S -2.091 2.545 -0.994
H 1.747 2.424 1.334
H 1.350 -1.691 0.385
C 1.230 0.404 0.448
N -1.427 -0.126 -0.707
C 1.503 1.477 0.923
H -0.931 -2.090 -0.383

Structure: C#CCCN=C=S